## Geometry and vibrations, computed (gas phase, Å, at the energy minimum)

### CCC[C@H](CO)CC(C)=O, C8H16O2

Vibrational wavenumbers, cm⁻¹: 31, 63, 80, 117, 126, 132, 148, 212, 250, 253, 294, 331, 393, 436, 445, 488, 552, 617, 747, 816, 842, 848, 908, 925, 972, 990, 1031, 1061, 1084, 1102, 1132, 1136, 1169, 1194, 1214, 1253, 1283, 1309, 1331, 1344, 1357, 1390, 1402, 1408, 1417, 1420, 1437, 1452, 1474, 1487, 1491, 1501, 1508, 1516, 1521, 1766, 3003, 3014, 3021, 3030, 3031, 3034, 3044, 3045, 3061, 3072, 3077, 3108, 3117, 3117, 3164, 3803
Zero-point energy: 6.320 eV
Entropy at 298.15 K (vibrations below 60 cm^-1 counted as 60): 461.5 J/(mol K)
Rotational constants (GHz): 2.378, 0.614, 0.544

26
CCC[C@H](CO)CC(C)=O C8H16O2
H -1.303 3.552 1.772
O -0.052 2.885 -0.851
H -0.910 0.951 1.499
H 1.761 2.150 0.154
H 0.449 0.479 -1.174
C 0.818 -2.276 -0.818
H 2.351 -0.192 0.167
H -2.702 2.972 0.880
C -0.869 1.017 0.408
C 1.515 0.297 0.673
H 1.140 -1.885 -1.787
H 1.710 -2.327 -0.192
H -1.845 0.667 0.051
H 1.379 -0.193 1.639
H 0.977 -4.357 -1.422
H -0.625 -3.659 -1.649
C -0.793 2.478 0.020
O 1.836 1.645 0.969
H -0.452 -1.659 0.804
C 0.242 0.142 -0.154
C 0.245 -3.675 -0.992
H -1.767 4.365 0.263
C -0.200 -1.320 -0.207
H -1.125 -1.380 -0.788
H -0.072 -4.086 -0.033
C -1.710 3.407 0.770

### CCCC(CO)CO, C6H14O2

Vibrational wavenumbers, cm⁻¹: 61, 79, 92, 143, 187, 242, 249, 262, 320, 358, 380, 430, 528, 589, 744, 841, 896, 912, 921, 1015, 1052, 1065, 1071, 1110, 1126, 1156, 1166, 1234, 1246, 1270, 1281, 1317, 1336, 1348, 1373, 1398, 1412, 1418, 1461, 1464, 1491, 1501, 1508, 1513, 1517, 1528, 2973, 2999, 3008, 3030, 3036, 3037, 3050, 3068, 3077, 3084, 3110, 3118, 3797, 3862
Zero-point energy: 5.447 eV
Entropy at 298.15 K (vibrations below 60 cm^-1 counted as 60): 412.7 J/(mol K)
Rotational constants (GHz): 3.576, 0.976, 0.809

22
CCCC(CO)CO C6H14O2
C -1.682 -0.543 0.439
H -0.737 1.388 -1.266
C 0.307 1.336 -0.950
H 0.954 2.624 -2.280
H 2.327 -1.126 0.349
C 2.149 -0.181 -0.164
H -2.093 -2.131 1.851
O 3.009 -0.177 -1.284
H -3.504 -1.153 1.454
H 0.151 -1.492 0.995
H 2.410 0.625 0.535
H -2.259 -0.514 2.525
H -2.064 0.457 0.225
H 2.745 0.573 -1.826
C 0.667 -0.073 -0.516
H 0.447 2.016 -0.103
O 1.157 1.720 -2.033
H 0.475 -0.754 -1.351
C -2.430 -1.118 1.634
H -1.881 -1.149 -0.448
C -0.178 -0.497 0.684
H 0.030 0.170 1.528

### CCC[C@H](CO)SC, C6H14OS

Vibrational wavenumbers, cm⁻¹: 60, 79, 88, 133, 158, 197, 233, 245, 262, 313, 369, 447, 467, 558, 626, 739, 752, 870, 911, 963, 974, 987, 1033, 1055, 1083, 1112, 1138, 1156, 1214, 1248, 1273, 1314, 1334, 1347, 1357, 1376, 1406, 1418, 1439, 1474, 1488, 1496, 1503, 1508, 1517, 1520, 2994, 3016, 3034, 3036, 3045, 3048, 3058, 3079, 3084, 3108, 3117, 3135, 3146, 3748
Zero-point energy: 5.324 eV
Entropy at 298.15 K (vibrations below 60 cm^-1 counted as 60): 426.4 J/(mol K)
Rotational constants (GHz): 2.300, 0.999, 0.806

22
CCC[C@H](CO)SC C6H14OS
H -0.808 0.768 2.577
H 1.882 0.527 -1.175
H 1.593 -0.608 2.944
O 0.829 -0.147 3.310
C 0.002 -0.472 1.030
H 3.405 -0.065 -0.497
H -0.546 -1.355 1.367
H -1.712 0.566 0.324
H 2.441 1.099 0.417
S 1.604 -1.174 0.523
C -1.055 -0.676 -1.298
H -2.857 0.348 -1.930
H -0.224 1.103 -0.418
H -2.088 -0.594 -3.205
C 0.176 0.463 2.221
H -1.571 -1.579 -0.961
H 0.705 1.368 1.900
H -1.388 0.941 -2.698
H -0.115 -1.011 -1.738
C -0.766 0.209 -0.095
C 2.392 0.247 -0.256
C -1.896 0.043 -2.343

### CCC[C@H](CO)c1ccc(N)cc1, C11H17NO

Vibrational wavenumbers, cm⁻¹: 32, 50, 75, 87, 124, 147, 195, 210, 249, 275, 281, 341, 344, 371, 392, 417, 438, 510, 536, 587, 631, 652, 712, 745, 759, 832, 839, 848, 880, 910, 952, 972, 979, 1028, 1037, 1056, 1076, 1087, 1101, 1136, 1145, 1155, 1199, 1205, 1233, 1253, 1280, 1306, 1320, 1338, 1341, 1354, 1376, 1398, 1404, 1417, 1429, 1472, 1490, 1501, 1508, 1514, 1517, 1558, 1631, 1657, 1674, 2994, 3013, 3028, 3031, 3033, 3050, 3073, 3095, 3107, 3114, 3165, 3168, 3181, 3184, 3566, 3668, 3804
Zero-point energy: 7.181 eV
Entropy at 298.15 K (vibrations below 60 cm^-1 counted as 60): 486.9 J/(mol K)
Rotational constants (GHz): 1.004, 0.501, 0.388

30
CCC[C@H](CO)c1ccc(N)cc1 C11H17NO
C 1.554 -1.886 0.803
O 1.290 2.676 1.610
H -0.810 -1.855 3.221
H 1.412 1.819 2.027
H -2.776 -0.210 -3.501
H -0.984 1.872 0.485
C -1.901 0.405 -3.296
H 0.388 -3.949 3.051
H 1.616 -4.194 1.960
H -1.331 0.286 2.128
C -0.229 -1.531 2.368
C -0.517 -0.320 1.749
H -0.542 2.328 -1.914
H -1.425 -0.547 -1.424
H -2.093 1.403 -3.692
N 1.148 -3.524 2.547
C 1.258 -0.675 0.197
C -1.595 0.461 -1.807
C -0.095 1.459 -0.002
C 0.213 0.133 0.652
C -0.384 1.329 -1.498
H -2.461 0.854 -1.267
H 2.372 -2.491 0.432
C 0.810 -2.333 1.898
C 1.046 2.445 0.236
H -1.060 -0.014 -3.850
H 0.794 3.414 -0.193
H 1.855 -0.357 -0.649
H 0.494 0.920 -2.008
H 1.951 2.082 -0.264